Conformers, calculated (isolated molecules, atoms numbered as in the SMILES, hydrogens last, machine-learned potential, ±0.1 kcal/mol)

CS[C@H]1C[C@@H](F)[C@H]1N(C)C:

conformer	shape	relative energy (kcal/mol)
1	C1-S2-C3-C4 -52°; C5-C7-N8-C9 -60°	0.00
2	C1-S2-C3-C4 78°; C5-C7-N8-C9 179°	0.72
3	C1-S2-C3-C4 -174°; C5-C7-N8-C9 -84°	1.64

O=C(CS)c1ccncc1:

conformer	shape	relative energy (kcal/mol)
1	O1-C2-C3-S4 -98°; C2-C3-S4-H13 59°; O1-C2-C5-C6 -7°	0.00
2	O1-C2-C3-S4 -3°; C2-C3-S4-H13 5°; O1-C2-C5-C6 -178°	0.41
3	O1-C2-C3-S4 -103°; C2-C3-S4-H13 -68°; O1-C2-C5-C6 -169°	0.78
4	O1-C2-C3-S4 1°; C2-C3-S4-H13 179°; O1-C2-C5-C6 -2°	1.41
5	O1-C2-C3-S4 107°; C2-C3-S4-H13 -173°; O1-C2-C5-C6 -179°	2.17

CC(=O)O[C@H]1C(=O)OC[C@H]1CC(=O)O:

conformer	shape	relative energy (kcal/mol)
1	C1-C2-O4-C5 -172°; C2-O4-C5-C6 93°; C9-C10-C11-C12 -72°; C10-C11-C12-O13 -1°; C11-C12-O14-H24 180°	0.00
2	C1-C2-O4-C5 -178°; C2-O4-C5-C6 162°; C9-C10-C11-C12 -71°; C10-C11-C12-O13 1°; C11-C12-O14-H24 180°	0.06
3	C1-C2-O4-C5 175°; C2-O4-C5-C6 143°; C9-C10-C11-C12 -173°; C10-C11-C12-O13 20°; C11-C12-O14-H24 -176°	0.14
4	C1-C2-O4-C5 -177°; C2-O4-C5-C6 167°; C9-C10-C11-C12 -165°; C10-C11-C12-O13 -117°; C11-C12-O14-H24 -177°	1.16
5	C1-C2-O4-C5 -180°; C2-O4-C5-C6 -50°; C9-C10-C11-C12 170°; C10-C11-C12-O13 -143°; C11-C12-O14-H24 179°	1.20

C/N=C(\CCC(C)=O)Cc1ccccc1:

conformer	shape	relative energy (kcal/mol)
1	N2-C3-C4-C5 127°; C3-C4-C5-C6 -66°; C4-C5-C6-C7 163°; N2-C3-C9-C10 -93°; C3-C9-C10-C11 -135°	0.00
2	N2-C3-C4-C5 -75°; C3-C4-C5-C6 -75°; C4-C5-C6-C7 166°; N2-C3-C9-C10 -116°; C3-C9-C10-C11 -109°	1.68
3	N2-C3-C4-C5 92°; C3-C4-C5-C6 178°; C4-C5-C6-C7 174°; N2-C3-C9-C10 106°; C3-C9-C10-C11 -67°	2.36